## Bonds broken and formed (computed, isolated molecules, 298.15 K, bond dissociation enthalpies in kJ/mol, from a machine-learned potential, ±3 kJ/mol)

CC(=O)c1ccc2ccc(C(C)=O)nc2c1 + ammonia, N → methylamine, CN + CC(=O)c1ccc2ccc(C=O)nc2c1
Broken: C-C in CC(=O)c1ccc2ccc(C(C)=O)nc2c1 371.6, N-H in ammonia, N 448.6
Formed: C-N in methylamine, CN 352.4, C-H in CC(=O)c1ccc2ccc(C=O)nc2c1 391.3
ΔH = 820.2 - 743.7 = 76.5 kJ/mol

CC(=O)c1ccc2ccc(C=O)cc2n1 + hydrogen fluoride, F → CC(=O)c1ccc2ccc(F)cc2n1 + formaldehyde, C=O
Broken: C-C in CC(=O)c1ccc2ccc(C=O)cc2n1 414.6, F-H in hydrogen fluoride, F 570.3
Formed: C-F in CC(=O)c1ccc2ccc(F)cc2n1 528.7, C-H in formaldehyde, C=O 368.5
ΔH = 984.9 - 897.2 = 87.7 kJ/mol